# Computed geometry (isolated molecules, Å, at the energy minimum)

13
C3H7Cl2N
C 0.937 -0.174 0.908
C 0.014 0.474 -0.116
H -1.129 1.463 1.267
C -0.230 -0.405 -1.326
H 0.504 1.375 -0.494
H 0.702 -0.686 -1.803
H -1.774 0.044 0.767
Cl 2.562 -0.489 0.233
Cl -1.055 -1.930 -0.873
H 1.076 0.487 1.758
H -0.883 0.103 -2.028
H 0.537 -1.126 1.244
N -1.261 0.863 0.464
SMILES: NC(CCl)CCl

17
C4H9NO3
H -0.488 -2.021 -1.332
H -1.671 3.436 0.145
C -0.663 1.874 0.004
O -0.307 -2.391 0.650
H 0.203 -1.998 1.367
O 0.378 2.482 0.052
H 1.168 -2.334 -0.803
H 2.289 -0.593 0.549
O -1.857 2.493 0.055
H -1.262 0.026 0.824
C 0.229 -1.838 -0.533
H -1.542 0.181 -0.894
H 1.546 0.797 0.937
C -0.817 0.385 -0.106
H 0.918 0.034 -1.309
C 0.488 -0.346 -0.375
N 1.387 -0.188 0.769
SMILES: N[C@@H](CO)CC(=O)O

14
C3H8FNO
H 1.378 1.572 0.216
N 1.141 0.803 -0.397
H 1.320 -1.423 -0.352
C -0.490 0.288 1.306
H 1.270 1.130 -1.345
H -1.450 -1.337 -0.641
F -0.284 1.532 1.899
H -0.973 1.116 -0.588
H 0.203 -0.415 1.762
H -0.376 -0.814 -1.941
H -1.516 -0.012 1.511
O 0.481 -1.897 -0.396
C -0.455 -0.947 -0.856
C -0.249 0.402 -0.179
SMILES: N[C@@H](CO)CF

16
C3H8N2O2S
H -1.017 0.878 1.341
N 0.786 -0.349 -1.239
H -0.251 -1.442 1.788
H 2.558 -0.317 0.587
C -0.512 0.928 0.383
C 0.467 -1.297 0.982
S 1.930 -0.551 1.746
H 0.473 0.348 -1.903
H 0.367 1.563 0.429
N -1.470 1.570 -0.562
C -0.154 -0.460 -0.132
O -2.650 1.588 -0.253
O -1.011 2.008 -1.611
H -1.093 -0.958 -0.413
H 0.723 -2.279 0.586
H 0.855 -1.230 -1.730
SMILES: N[C@@H](CS)C[N+](=O)[O-]

18
C4H9F3N2
H -1.311 -0.008 -1.672
C -1.778 -1.123 0.876
H -0.364 1.275 -1.979
H 0.116 -0.698 1.649
F -2.446 -0.178 1.554
H 3.180 0.330 -0.322
C -0.337 -0.757 0.661
N -0.391 0.377 -1.512
H 1.402 1.982 -0.473
H 2.024 -0.229 -1.329
H 1.493 1.254 1.129
H 0.142 -1.570 0.122
C 1.302 1.036 0.077
H -0.786 1.316 0.372
F -1.893 -2.259 1.572
N 2.226 0.001 -0.365
C -0.135 0.559 -0.081
F -2.445 -1.308 -0.279
SMILES: NC[C@@H](N)CC(F)(F)F